**Bird cut from calcium oxide, Ca16O16, heated, 1.5 ps at each temperature, computed**

temperature (K)  bonds left from before heating  pieces  outcome
300              100%                            1       bends but holds
700              100%                            1       bends but holds
1100             88%                             1       bends but holds
1600             88%                             1       bends but holds
2200             75%                             1       rearranges

Relaxed (Å):
Ca (-5.20, -1.16, -1.97); O (-4.70, -1.57, 0.05); O (-4.61, 0.86, -1.70); Ca (-4.27, 0.59, 0.60); Ca (-4.41, 3.03, -1.58); O (-4.22, 2.89, 0.70); O (-2.36, -4.98, 0.56); O (-3.14, -1.74, -1.90); Ca (-2.82, -2.93, 0.05); Ca (-2.25, 0.43, -1.84); O (-2.10, 0.62, 0.43); O (-2.06, 3.10, -1.77); Ca (-1.89, 2.82, 0.58); O (-2.05, 5.23, 0.67); Ca (-4.25, 5.05, 0.84); Ca (-2.28, 5.33, -1.58); O (-4.37, 5.23, -1.28); Ca (-0.50, -4.60, 1.09); O (-0.67, -2.56, 0.70); O (-0.04, 0.44, -1.82); Ca (-0.12, -0.50, 0.40); Ca (0.26, 2.64, -1.81); O (0.38, 3.36, 0.43); Ca (0.05, 5.41, 0.88); Ca (2.16, 0.03, -1.86); O (2.10, 0.03, 0.45); O (2.46, 2.28, -1.76); Ca (2.37, 2.26, 0.55); Ca (4.29, -0.23, 0.47); O (4.37, -0.14, -1.66); O (4.55, 1.90, 0.50); Ca (4.64, 1.98, -1.64)

**Cup cut from gallium nitride, Ga21N21, heated, 1.5 ps at each temperature**

temperature (K)  bonds left from before heating  pieces  outcome
300              95%                             2       loses a piece
700              91%                             2       loses a piece
1100             88%                             2       loses a piece
1600             88%                             2       loses a piece
2200             81%                             2       loses a piece

Pieces at the end of 300 K: Ga21N19 and N2 (nitrogen)

Relaxed (Å):
Ga (-3.97, -2.46, 3.50); Ga (-4.39, 0.72, 4.77); Ga (-3.23, 0.40, 2.50); N (-2.99, -3.11, 1.99); N (-3.76, -3.67, 7.73); N (-4.36, -0.72, 3.61); N (-2.17, -0.24, 1.16); N (-4.25, 2.02, 6.06); N (-3.44, 1.91, 3.50); Ga (-2.62, -4.58, 3.02); Ga (-2.99, -4.30, 6.10); Ga (-1.71, -2.05, 1.23); Ga (-0.99, 0.83, 0.26); Ga (-2.78, 2.75, 5.04); N (-1.02, -5.60, 2.94); N (-1.39, -5.23, 5.99); N (-3.74, -4.09, 4.44); N (0.27, 0.01, -0.88); N (-0.28, 2.56, 0.19); N (-1.35, 3.81, 5.40); Ga (0.21, -4.58, 5.38); Ga (1.10, 1.73, -1.07); Ga (1.02, 2.76, 1.45); Ga (-0.10, 3.41, 4.28); N (-0.07, -4.84, 3.33); N (0.04, -2.61, 0.90); N (1.74, -3.79, 5.78); N (2.56, 2.12, 0.43); N (1.32, 3.02, 3.25); Ga (0.94, -3.67, 2.07); Ga (1.12, -1.31, 0.05); Ga (2.88, -3.38, 4.39); Ga (3.18, 0.57, 1.30); Ga (3.70, 3.26, -0.63); Ga (2.78, 2.08, 4.06); N (2.69, -3.67, 2.53); N (2.90, -1.11, 0.56); N (3.68, -1.89, 5.20); N (3.72, 0.83, 3.08); Ga (3.70, -2.23, 1.83); Ga (2.28, -1.90, 6.68); Ga (4.18, -0.86, 3.79)

**Giraffe cut from gold, Au70**

Root-mean-square spreads of the atoms along three axes (Å): as cut 7.4 × 3.9 × 1.8, relaxed 4.9 × 2.5 × 2.2

Energy released: 34.3 eV, error not measured

**Skateboard cut from germanium, Ge55H66, heated, 1.5 ps at each temperature**

| temperature (K) | bonds left from before heating | pieces | outcome |
| --- | --- | --- | --- |
| 300 | 100% | 1 | holds its shape |
| 700 | 100% | 1 | holds its shape |
| 1100 | 100% | 1 | holds its shape |
| 1600 | 100% | 1 | holds its shape |
| 2200 | 94% | 1 | holds its shape |